Acidities of NC1CCCC(CO)O1, computed (gas phase, 298.15 K, from a machine-learned potential, ±0.02 eV)

| ion formed | atom | deprotonation enthalpy (eV) |
| --- | --- | --- |
| NC1CCCC(C[O-])O1 | O | 16.240 |